Geometry, computed (isolated molecules, Å, at the energy minimum):

24
C11H11FO
C -2.0817 0.5914 0.6026
C -4.3325 1.9402 1.5668
H -0.0859 1.1206 -1.0955
H 3.4931 -2.8848 0.3222
H -4.3873 1.7213 0.5128
C 1.3887 -0.4348 -0.7793
C -3.2955 1.6087 2.3383
C 3.8040 -1.6533 -1.3956
H 1.7720 0.7828 -2.5018
O -2.1630 0.9645 1.9734
H 1.3401 -1.8019 0.8846
H -2.9378 -0.0472 0.3614
H -5.1616 2.4567 2.0222
H -0.6512 -1.0130 1.0222
H -3.2699 1.8443 3.3923
C 1.8895 -1.4736 0.0141
H 3.9330 -0.3189 -3.0572
C -0.8001 -0.1375 0.4018
C 0.1158 0.2381 -0.4961
F 4.9718 -2.2474 -1.6893
H -2.1288 1.4829 -0.0287
C 3.3506 -0.6290 -2.2028
C 3.0954 -2.0871 -0.2872
C 2.1413 -0.0230 -1.8814
SMILES: C=COC/C=C/c1ccc(F)cc1

21
C9H10OS
H 0.1875 -3.2982 0.5669
C 1.8838 -3.7955 -0.7707
H 1.9650 -4.8576 -0.6009
C 2.6979 -3.1056 -1.6211
O -1.4895 1.3648 0.9769
C 1.0264 -1.6403 -0.5217
C 0.3207 0.7338 -0.4312
C -2.3694 3.5978 1.2272
H -1.6950 4.0879 0.5443
C -2.3345 2.2905 1.4892
H -3.0244 1.8273 2.1793
C -0.5356 1.8522 0.0559
C 0.9267 -2.9552 -0.1418
H -3.1131 4.1977 1.7252
H 1.0880 1.0249 -1.1410
H 0.0816 2.6193 0.5371
H -0.5747 -0.8097 0.6553
C 0.1970 -0.5427 -0.0553
H -1.0487 2.3300 -0.7863
H 3.5039 -3.4840 -2.2260
S 2.3065 -1.4374 -1.6612
SMILES: C=COC/C=C/c1cccs1

21
C9H10OS
S 1.2182 3.1344 0.8744
H 0.4628 -2.3628 1.1497
H 2.6764 -1.4325 0.8069
C 2.0274 0.5272 0.5302
C -0.1447 1.4517 -0.4818
H -1.8563 -2.4500 0.8833
C -1.9241 -2.6783 -0.1678
O 0.2296 -1.7996 -0.8155
C 1.8207 -0.7941 0.6340
H -1.7943 2.8080 -1.0535
H -1.0602 -2.6404 -2.0978
C 1.0144 1.5374 0.2533
C -0.8641 2.6738 -0.5239
H -2.8195 -3.1584 -0.5276
H -0.4383 0.5547 -1.0052
H 3.0374 0.8947 0.6687
C -0.9618 -2.3989 -1.0490
C -0.2425 3.6733 0.1709
C 0.4850 -1.4522 0.5464
H -0.5659 4.6916 0.3037
H -0.3002 -0.7795 0.9006
SMILES: C=COC/C=C\c1cccs1

14
C4H7NO2
O 1.1458 1.2097 1.4856
C 0.0695 -1.4772 -1.2518
H 1.5171 -0.4388 -0.0478
C 0.0296 1.2242 1.0391
H -1.9138 1.5921 1.8199
C 0.5034 -0.5553 -0.3963
N 0.8917 -2.3913 -1.9205
H -0.6957 2.8295 2.2175
O -0.4101 0.3787 0.0800
H -1.4012 2.7321 0.5850
C -1.0650 2.1618 1.4480
H 0.4831 -3.3087 -1.9958
H -0.9752 -1.5012 -1.5283
H 1.8209 -2.4555 -1.5345
SMILES: CC(=O)O/C=C/N

14
C4H7NO2
H 1.4137 2.0537 2.4519
H 0.9957 -0.9994 -2.3580
H -0.0407 0.3689 -2.7391
H -0.5704 -1.2760 -3.1626
O -1.7099 -1.4351 -0.8747
H -1.4184 -0.7336 1.2995
N 1.3042 1.2395 1.8727
H 1.4971 1.4408 0.9049
H -0.2639 0.5256 3.0850
O -0.0314 -0.1099 -0.1581
C -0.7114 -0.8079 -1.1006
C -0.0399 -0.6754 -2.4331
C -0.5371 -0.1405 1.1379
C 0.1122 0.5493 2.0743
SMILES: CC(=O)O/C=C\N

16
C4H10NP
P 0.6112 0.8290 0.5259
H -0.5167 -0.9247 -0.9011
H 2.9667 0.8982 -0.0711
C -1.3458 -1.0124 1.0305
H -2.4003 -2.3427 -0.0889
H 2.1012 -0.2496 -1.1105
H -0.7008 2.4311 -0.7467
H -1.3418 -0.6021 2.0335
N -2.1951 -2.0907 0.8629
H 0.3242 1.4734 -1.8336
H 2.5114 -0.6872 0.5598
H 1.0261 2.7812 -0.8620
C 0.2837 1.9829 -0.8691
C -0.5154 -0.5069 0.1047
C 2.1963 0.1271 -0.0906
H -3.0050 -2.1065 1.4563
SMILES: CP(C)/C=C/N